Calculated bond strengths of COCOC(=N)CCCO (gas phase, 298.15 K, ±2 kJ/mol)

bond: radicals formed | bond dissociation enthalpy (kJ/mol)
- C-O: [CH2]OC + N=C([O])CCCO | 337
- C-O: methyl radical, [CH3] + N=C(CCCO)OC[O] | 347
- C-C: [CH2]C(=N)OCOC + [CH2]CO | 357
- C-C: [CH2]CC(=N)OCOC + [CH2]O | 371
- C-O: methoxy radical, C[O] + [CH2]OC(=N)CCCO | 374
- C-H: COCOC(=N)[CH]CCO + hydrogen atom, [H] | 383
- C-H: COCOC(=N)CC[CH]O + hydrogen atom, [H] | 384
- C-O: COC[O] + N=[C]CCCO | 399
- C-C: COCO[C]=N + [CH2]CCO | 400
- C-O: [CH2]CCC(=N)OCOC + hydroxyl radical, [OH] | 402
- C-H: [CH2]OCOC(=N)CCCO + hydrogen atom, [H] | 409
- N-H: COCOC(=[N])CCCO + hydrogen atom, [H] | 412
- C-H: CO[CH]OC(=N)CCCO + hydrogen atom, [H] | 413
- C-H: COCOC(=N)C[CH]CO + hydrogen atom, [H] | 414
- O-H: COCOC(=N)CCC[O] + hydrogen atom, [H] | 447